Calculated conformers of C[C@@H](c1ccccc1)[C@]1([C@@H](C)c2cccc(NO)c2)CCCO1 (gas phase, atoms numbered as in the SMILES, hydrogens last, ±0.004 eV):

conformer: shape | relative energy (eV)
- 1: C1-C2-C3-C4 -150°; C1-C2-C9-C10 60°; C2-C9-C10-C11 55°; C9-C10-C12-C13 103°; C15-C16-N17-O18 155° | 0.000
- 2: C1-C2-C3-C4 -152°; C1-C2-C9-C10 53°; C2-C9-C10-C11 54°; C9-C10-C12-C13 107°; C15-C16-N17-O18 -31° | 0.008
- 3: C1-C2-C3-C4 -152°; C1-C2-C9-C10 52°; C2-C9-C10-C11 55°; C9-C10-C12-C13 110°; C15-C16-N17-O18 -149° | 0.011
- 4: C1-C2-C3-C4 29°; C1-C2-C9-C10 52°; C2-C9-C10-C11 54°; C9-C10-C12-C13 -74°; C15-C16-N17-O18 -28° | 0.025
- 5: C1-C2-C3-C4 71°; C1-C2-C9-C10 -176°; C2-C9-C10-C11 179°; C9-C10-C12-C13 120°; C15-C16-N17-O18 -155° | 0.072